**Geometry (calculated, isolated molecules, Å, at the energy minimum)**

16
C5H9ClS
H 0.6814 2.1677 1.1522
H 0.7103 -0.3376 1.4301
H -1.2970 1.5073 -1.1384
Cl -1.6834 -2.0231 1.4273
C 1.1513 -0.4300 0.4362
H -1.3207 -1.3307 -0.7815
C 0.4708 2.0349 0.1012
C 0.6489 0.6557 -0.4698
H 1.0015 0.5975 -1.4905
H 2.2348 -0.3767 0.5481
H 0.7239 2.8764 -0.5244
C -0.9179 -2.1460 -0.1916
H -1.2135 -3.1009 -0.6130
H -1.3191 0.8035 0.5438
S 0.8617 -2.1126 -0.1638
C -0.7332 1.2147 -0.2658

Structure: ClCSCC1CC1

16
C6H7ClOS
H -1.5688 -1.1534 0.5175
Cl 0.5307 -0.4932 3.2038
O -0.0298 0.6982 -1.6890
H -0.8636 1.3725 1.4445
C -1.1144 -0.7291 -0.3609
H -1.4309 -2.2378 -2.0087
C -0.2042 1.5067 0.5899
H 2.6163 -0.3517 2.1113
H -0.0875 -0.3576 -3.4656
S 1.5163 1.4962 1.1844
H 1.3014 -0.8818 1.0268
C -0.3765 -0.3869 -2.4318
H -0.3520 2.5068 0.1863
C -0.4903 0.4759 -0.4272
C -1.0414 -1.2927 -1.6760
C 1.5946 -0.1724 1.7947

Structure: ClCSCc1ccco1

26
C12H11ClOS
C -0.2171 -1.7602 -0.0621
S 1.7046 1.3614 1.3174
H -0.6657 1.3888 0.8992
H -1.8869 -3.0376 -0.5448
C -0.4923 1.3665 -1.8535
C 0.1970 2.0496 -0.9027
C -1.3205 -2.5543 0.2374
C -0.9772 -2.1050 2.5868
C -1.6904 -2.7186 1.5631
Cl -3.0625 -3.7010 1.9516
H 1.8139 -0.2155 -0.4869
C 0.1192 -1.3153 2.2703
H 0.0769 -1.6266 -1.0950
C -0.0208 1.8478 -3.1181
C 0.1752 2.0005 0.5752
H 1.5427 3.4096 -3.4391
H 0.0580 2.9984 0.9971
C 0.9180 2.7810 -2.8326
C 1.7149 -0.2976 0.5953
H -1.2817 -2.2470 3.6132
H -1.2467 0.6217 -1.6692
H -0.3384 1.5420 -4.0988
C 0.5154 -1.1356 0.9441
H 0.6693 -0.8216 3.0602
H 2.6296 -0.7507 0.9797
O 1.0653 2.9190 -1.4879

Structure: Clc1ccc(CSCc2ccco2)cc1